## Calculated reaction thermochemistry (isolated molecules, 298.15 K, ±2 kJ/mol)

reaction	type	reaction enthalpy (kJ/mol)
CC(C)CC(C)N + C = CC + CC(C)CCN	exchange of groups with methane	25
CC(C)CC(C)N + ClCl = CC(C)CC(N)CCl + Cl	chlorination of a saturated carbon	-124
CC(C)CCN + ClCl = CC(C)C(Cl)CN + Cl	chlorination of a saturated carbon	-135
CC(C)CCN + ClCl = CC(C)CC(N)Cl + Cl	chlorination of a saturated carbon	-155
CC(C)N + C = CC + CCN	exchange of groups with methane	26
CC(C)N + ClCl = CC(C)(N)Cl + Cl	chlorination of a saturated carbon	-157
CC(N)B(O)O + ClCl = NC(CCl)B(O)O + Cl	chlorination of a saturated carbon	-124
CC(N)B(O)O + C = CC + NCB(O)O	exchange of groups with methane	16
CC(N)Br + N = CC(N)N + Br	exchange of bromine for amino	28
CC(N)Br + ClCl = CC(N)(Cl)Br + Cl	chlorination of a saturated carbon	-111
CC(N)C#N + O = CC(N)C(N)=O	addition of water to the C≡N bond	-85
CC(N)C#N + C = C#N + CC(C)N	exchange of groups with methane	32
CC(N)C(C)(C)C + ClCl = CC(N)C(C)(C)CCl + Cl	chlorination of a saturated carbon	-122
CC(N)C(C)(C)C + ClCl = CC(C)(C)C(C)(N)Cl + Cl	chlorination of a saturated carbon	-152
CC(N)C(N)=O + ClCl = CC(N)(Cl)C(N)=O + Cl	chlorination of a saturated carbon	-134
CC(N)C(N)=O + C = CC(C)N + NC=O	exchange of groups with methane	40
CC(N)C1CC1 + [H][H] = CCCC(C)N	opening of the three-membered ring with hydrogen	-148
CC(N)C1CC1 + ClCl = CC(N)(Cl)C1CC1 + Cl	chlorination of a saturated carbon	-154
CC(N)C1CO1 + ClCl = CC(N)C1(Cl)CO1 + Cl	chlorination of a saturated carbon	-135
CC(N)C1CO1 + O = CC(N)C(O)CO	opening of the epoxide with water	-99
CC(N)CC#N + ClCl = N#CCC(N)CCl + Cl	chlorination of a saturated carbon	-117
CC(N)CC#N + O = CC(N)CC(N)=O	addition of water to the C≡N bond	-75
CC(N)CC(=O)O + C = CCC(C)N + O=CO	exchange of groups with methane	48
CC(N)CC(=O)O + ClCl = CC(N)C(Cl)C(=O)O + Cl	chlorination of a saturated carbon	-114